# Isomers of C7H10ClNO (computed, isolated molecules, 298.15 K, machine-learned potential, ±0.5 kcal/mol)

isomer,enthalpy above the lowest of these (kcal/mol)
CC#CC/N=C(\CCl)OC,40.0
C#CCCN(C)C(=O)CCl,24.1
C#CCCC(=O)NCCCl,12.8
C#CCN(C)C(=O)CCCl,23.5
C=C[C@H](N/C=C\Cl)C(C)=O,15.8
C=C[C@H](C=O)N/C=C/CCl,21.4
C=C[C@H](CCl)N/C=C\C=O,12.0
C#CCC(=O)N(C)CCCl,22.5
CC#CCC(=O)NCCCl,8.8
C=C(C)/C=N/C(=O)CCCl,0.0
C#CCCC(=O)N(C)CCl,19.9
CC(=O)NCC=C=CCCl,13.2